Bonds broken and formed, computed (gas phase, 298.15 K, bond dissociation enthalpies in kcal/mol, machine-learned potential, ±0.5 kcal/mol)

FCN=CCBr + CCl → CF + ClCN=CCBr: ΔH 6.7 kcal/mol
  broken: F-C in FCN=CCBr 103.5, C-Cl in CCl 83.6
  formed: F-C in CF 110.3, C-Cl in ClCN=CCBr 70.1